Enthalpies of homolysis, calculated (isolated molecules, 298.15 K, some bonds left out, from a machine-learned potential, ±0.5 kcal/mol):

**C=CC(O)OC(F)(F)F**

bond	radicals formed	enthalpy of homolysis (kcal/mol)
C-O	C=C[CH]O + [O]C(F)(F)F	84.7
C-O	C=C[CH]OC(F)(F)F + [OH]	85.1
C-H	C=C[C](O)OC(F)(F)F + [H]	86.3
C-C	[CH]=C + O[CH]OC(F)(F)F	100.4
C-O	C=CC([O])O + F[C](F)F	102.9
O-H	C=CC([O])OC(F)(F)F + [H]	107.4
C-H	C=[C]C(O)OC(F)(F)F + [H]	111.5
C-H	[CH]=CC(O)OC(F)(F)F + [H]	112.0
C-F	C=CC(O)O[C](F)F + [F]	127.6

**FC(F)Cc1ncns1**

bond	radicals formed	enthalpy of homolysis (kcal/mol)
C-C	F[CH]F + [CH2]c1ncns1	83.3
C-H	FC(F)[CH]c1ncns1 + [H]	91.1
C-H	F[C](F)Cc1ncns1 + [H]	102.8
C-C	[CH2]C(F)F + [c]1ncns1	106.6
C-H	FC(F)Cc1n[c]ns1 + [H]	113.8
C-F	[F] + F[CH]Cc1ncns1	121.3

**CC(C)(C)c1ccc(N)nc1**

bond	radicals formed	enthalpy of homolysis (kcal/mol)
C-C	[CH3] + C[C](C)c1ccc(N)nc1	75.7
N-H	CC(C)(C)c1ccc([NH])nc1 + [H]	93.6
C-C	C[C](C)C + Nc1cc[c]cn1	99.6
C-H	[CH2]C(C)(C)c1ccc(N)nc1 + [H]	102.3
C-N	CC(C)(C)c1cc[c]nc1 + [NH2]	104.3
C-H	CC(C)(C)c1[c]nc(N)cc1 + [H]	105.7
C-H	CC(C)(C)c1[c]cc(N)nc1 + [H]	110.9
C-H	CC(C)(C)c1c[c]c(N)nc1 + [H]	112.5

**CC(=Cc1cccs1)CC#N**

bond	radicals formed	enthalpy of homolysis (kcal/mol)
C-H	CC([CH]C#N)=Cc1cccs1 + [H]	76.9
C-H	[CH2]C(=Cc1cccs1)CC#N + [H]	85.1
C-C	C[C]=Cc1cccs1 + [CH2]C#N	90.7
C-C	[CH3] + N#CC[C]=Cc1cccs1	100.7
C-C	[CH2]C(C)=Cc1cccs1 + [C]#N	101.1
C-H	CC(=[C]c1cccs1)CC#N + [H]	101.6
C-H	CC(=Cc1[c]ccs1)CC#N + [H]	114.6
C-H	CC(=Cc1c[c]cs1)CC#N + [H]	115.6
C-H	CC(=Cc1cc[c]s1)CC#N + [H]	117.6
C-C	[CH]=C(C)CC#N + [c]1cccs1	122.2

**CC(C)(C)CC(=NO)[Si](C)(C)C**

bond	radicals formed	enthalpy of homolysis (kcal/mol)
N-O	CC(C)(C)CC(=[N])[Si](C)(C)C + [OH]	57.0
C-C	C[C](C)C + [CH2]C(=NO)[Si](C)(C)C	71.7
O-H	CC(C)(C)CC(=N[O])[Si](C)(C)C + [H]	80.7
C-C	[CH3] + C[C](C)CC(=NO)[Si](C)(C)C	85.4
C-H	CC(C)(C)[CH]C(=NO)[Si](C)(C)C + [H]	86.3
C-Si	C[Si](C)C(CC(C)(C)C)=NO + [CH3]	90.5
C-Si	CC(C)(C)C[C]=NO + C[Si](C)C	92.9
C-H	[CH2][Si](C)(C)C(CC(C)(C)C)=NO + [H]	101.0
C-H	[CH2]C(C)(C)CC(=NO)[Si](C)(C)C + [H]	101.5

**COC1CCC=C1[N+](=O)[O-]**

bond	radicals formed	enthalpy of homolysis (kcal/mol)
C-O	C[O] + O=[N+]([O-])C1=CCC[CH]1	72.1
C-N	COC1[C]=CCC1 + O=[N+][O-]	74.4
C-H	COC1C[CH]C=C1[N+](=O)[O-] + [H]	83.0
C-O	[CH3] + [O]C1CCC=C1[N+](=O)[O-]	85.5
C-H	CO[C]1CCC=C1[N+](=O)[O-] + [H]	86.7
C-H	[CH2]OC1CCC=C1[N+](=O)[O-] + [H]	96.3
C-H	COC1[CH]CC=C1[N+](=O)[O-] + [H]	99.1
C-H	COC1CC[C]=C1[N+](=O)[O-] + [H]	116.0

**SC1CCOC1**

bond	radicals formed	enthalpy of homolysis (kcal/mol)
C-S	[SH] + [CH]1CCOC1	72.5
S-H	[S]C1CCOC1 + [H]	87.7
C-H	SC1[CH]OCC1 + [H]	91.9
C-H	S[C]1CCOC1 + [H]	92.7
C-H	SC1C[CH]OC1 + [H]	93.4
C-H	SC1[CH]COC1 + [H]	96.7

**N#CCSSCCCO**

bond	radicals formed	enthalpy of homolysis (kcal/mol)
C-S	[CH2]C#N + OCCCS[S]	50.3
C-S	N#CCS[S] + [CH2]CCO	63.9
S-S	N#CC[S] + OCCC[S]	68.8
C-C	[CH2]CSSCC#N + [CH2]O	87.0
C-H	N#C[CH]SSCCCO + [H]	87.1
C-C	[CH2]SSCC#N + [CH2]CO	87.1
C-H	N#CCSS[CH]CCO + [H]	94.9
C-O	[CH2]CCSSCC#N + [OH]	95.5
C-H	N#CCSSCC[CH]O + [H]	95.8
C-H	N#CCSSC[CH]CO + [H]	97.4
O-H	N#CCSSCCC[O] + [H]	105.8
C-C	[C]#N + [CH2]SSCCCO	113.3